Tautomeric equilibria (computed, isolated molecules, 298.15 K, ±0.02 eV):

tautomer A	tautomer B	ΔH (A to B) (eV)	ΔG (A to B) (eV)	B at equilibrium (%)
FC(F)(F)N1CCCCc2[nH]ncc21	FC(F)(F)N1CCCCc2n[nH]cc21	-0.057	-0.045	85
NS(=O)(=O)C(O)COC(O)=C1CC1	NS(=O)(=O)C(O)COC(=O)C1CC1	-1.808	-1.769	>99
CC(O)=NCOC(=O)NCC(C)C	CC(=O)NCOC(=O)NCC(C)C	-0.714	-0.718	>99
CC(O)=NCOC(O)=NCC(C)C	CC(=O)NCOC(=O)NCC(C)C	-1.496	-1.530	>99
C=C(O)NCOC(O)=NCC(C)C	CC(=O)NCOC(=O)NCC(C)C	-1.860	-1.902	>99
C=C(O)NCOC(=O)NCC(C)C	CC(=O)NCOC(=O)NCC(C)C	-1.032	-1.069	>99
COC(O)=C1CCCC(C#N)N1	COC(=O)C1CCCC(C#N)N1	-1.090	-1.073	>99